Calculated bond strengths (isolated molecules, 298.15 K, machine-learned potential, ±0.02 eV)

**C=NC(=O)CC1CCC1**

bond	radicals formed	bond dissociation enthalpy (eV)
C-N	C=[N] + O=[C]CC1CCC1	3.201
C-C	C=N[C]=O + [CH2]C1CCC1	3.028
C-C	[CH2]C(=O)N=C + [CH]1CCC1	3.716
C-H	[CH]=NC(=O)CC1CCC1 + [H] (hydrogen atom)	4.244
C-H	C=NC(=O)[CH]C1CCC1 + [H] (hydrogen atom)	3.968
C-H	C=NC(=O)C[C]1CCC1 + [H] (hydrogen atom)	4.269
C-H	C=NC(=O)CC1[CH]CC1 + [H] (hydrogen atom)	4.354
C-H	C=NC(=O)CC1C[CH]C1 + [H] (hydrogen atom)	4.338

**C=NC(=O)CC1CO1**

bond	radicals formed	bond dissociation enthalpy (eV)
C-N	C=[N] + O=[C]CC1CO1	3.238
C-C	C=N[C]=O + [CH2]C1CO1	2.942
C-C	[CH2]C(=O)N=C + [CH]1CO1	3.936
C-H	[CH]=NC(=O)CC1CO1 + [H] (hydrogen atom)	4.296
C-H	C=NC(=O)[CH]C1CO1 + [H] (hydrogen atom)	3.973
C-H	C=NC(=O)C[C]1CO1 + [H] (hydrogen atom)	4.449
C-H	C=NC(=O)CC1[CH]O1 + [H] (hydrogen atom)	4.528

**C=NC(=O)CC=O**

bond	radicals formed	bond dissociation enthalpy (eV)
C-N	C=[N] + O=[C]CC=O	3.248
C-C	C=N[C]=O + [CH2]C=O	2.690
C-C	[CH2]C(=O)N=C + [CH]=O (formyl radical)	3.340
C-H	[CH]=NC(=O)CC=O + [H] (hydrogen atom)	4.311
C-H	C=NC(=O)[CH]C=O + [H] (hydrogen atom)	3.938
C-H	C=NC(=O)C[C]=O + [H] (hydrogen atom)	3.894

**C=NC(=O)CCC**

bond	radicals formed	bond dissociation enthalpy (eV)
C-N	C=[N] + CCC[C]=O	3.201
C-C	C=N[C]=O + [CH2]CC	3.062
C-C	[CH2]C(=O)N=C + [CH2]C (ethyl radical)	3.648
C-C	[CH2]CC(=O)N=C + [CH3] (methyl radical)	3.885
C-H	[CH]=NC(=O)CCC + [H] (hydrogen atom)	4.243
C-H	C=NC(=O)[CH]CC + [H] (hydrogen atom)	4.005
C-H	C=NC(=O)C[CH]C + [H] (hydrogen atom)	4.304
C-H	[CH2]CCC(=O)N=C + [H] (hydrogen atom)	4.417